Isomers of C5H8O2S, computed (gas phase, 298.15 K, ±0.18 kcal/mol)

| isomer | ΔH relative to the lowest isomer listed (kcal/mol) |
| --- | --- |
| C[S@](=O)/C=C/[C@H]1CO1 | 0.0 |
| C[S@](=O)/C=C/[C@@H]1CO1 | 0.1 |
| C[S@](=O)/C=C\[C@@H]1CO1 | 2.7 |
| C[S@](=O)/C=C\[C@H]1CO1 | 2.9 |